Calculated forces (±0.014 nN), one bond to hydrogen stretched or pressed. Atoms in the order of the SMILES, hydrogens last

molecule	bond	relaxed length (pm)	length (pm)	force on H, away from its neighbour (nN)	energy above the relaxed shape (zJ)
COC(=O)OCOC(F)(F)F	C6–H15	108.4	95.3	10.602	61